# Isomers of C16H27NS (calculated, isolated molecules, 298.15 K, ±1.2 kJ/mol)

isomer: relative enthalpy (kJ/mol)
C(=C/[C@@H]1CC[C@H]2NCC[C@H]2S1)/C1CCCCCC1: 4.5
C(=C\[C@@H]1CC[C@@H]2NCC[C@H]2S1)/C1CCCCCC1: 1.2
C(=C/[C@@H]1CC[C@@H]2NCC[C@H]2S1)/C1CCCCCC1: 5.7
C(=C/[C@@H]1CC[C@H]2NCC[C@@H]2S1)/C1CCCCCC1: 0.0